Electron affinities of radicals (calculated, isolated molecules, 298.15 K, ±2 kJ/mol)

radical	anion	electron affinity (kJ/mol)
O=C1CCC(O)C[C]1Br	O=C1CCC(O)C[C-]1Br	207
O=C1[CH]CC(O)CC1Br	O=C1[CH-]CC(O)CC1Br	207
[O]C1CCC(=O)C(Br)C1	O=C1CCC([O-])CC1Br	262